Isomers (computed, isolated molecules, 298.15 K):

C14H14O (±0.2 kcal/mol)

| isomer | ΔH relative to the lowest isomer listed (kcal/mol) |
| --- | --- |
| C#CC(=C)CO/C=C\c1ccc(C)cc1 | 0.0 |
| C#CC(=C)CO/C=C/c1ccc(C)cc1 | 0.5 |

C14H24O2 (±0.3 kcal/mol)

| isomer | ΔH relative to the lowest isomer listed (kcal/mol) |
| --- | --- |
| CC(=O)[C@H]1CC[C@@H](C)[C@H]2CCCC[C@]2(O)C1 | 0.0 |
| CC(=O)[C@H]1CC[C@H](C)[C@H]2CCCC[C@]2(O)C1 | 1.8 |
| CC(=O)[C@H]1CC[C@H](C)[C@@H]2CCCC[C@@]2(O)C1 | 3.0 |
| CC(=O)[C@H]1CC[C@@H](C)[C@H]2CCCC[C@@]2(O)C1 | 5.2 |

C18H25N3OS (±0.3 kcal/mol)

| isomer | ΔH relative to the lowest isomer listed (kcal/mol) |
| --- | --- |
| CC(C)(C)c1ncccc1CC[C@H]1CC[C@H](Oc2cnsn2)C1 | 0.0 |
| CC(C)(C)c1ncccc1CC[C@H]1CC[C@@H](Oc2cnsn2)C1 | 0.0 |

C7H9FO3 (±0.5 kcal/mol)

| isomer | ΔH relative to the lowest isomer listed (kcal/mol) |
| --- | --- |
| CC(=O)C/C=C\C(=O)OCF | 0.0 |
| CC(=O)CCOC(=O)/C=C/F | 2.6 |
| CC(=O)CC(=O)/C=C/[C@H](O)F | 6.0 |
| CC(=O)O[C@H](C=O)/C=C/CF | 10.9 |

C3H8O2Si (±0.16 kcal/mol)

| isomer | ΔH relative to the lowest isomer listed (kcal/mol) |
| --- | --- |
| O/C=C(\O)C[SiH3] | 0.0 |
| O/C=C(/O)C[SiH3] | 4.0 |

C10H13N3O5S (±0.3 kcal/mol)

| isomer | ΔH relative to the lowest isomer listed (kcal/mol) |
| --- | --- |
| O=C(N[C@H]1COC[C@H]1[C@H](O)O/C=N\O)c1cscn1 | 0.0 |
| O=C(N[C@H]1COC[C@@H]1[C@H](O)O/C=N/O)c1cscn1 | 1.8 |
| O=C(N[C@H]1COC[C@H]1[C@@H](O)O/C=N/O)c1cscn1 | 2.5 |
| O=C(N[C@H]1COC[C@H]1[C@@H](O)O/C=N\O)c1cscn1 | 3.6 |

C15H16N2 (±0.3 kcal/mol)

| isomer | ΔH relative to the lowest isomer listed (kcal/mol) |
| --- | --- |
| Nc1ccc([C@H]2N[C@@H]2Cc2ccccc2)cc1 | 0.0 |
| Nc1ccc([C@H]2N[C@H]2Cc2ccccc2)cc1 | 1.4 |

C7H8FNO (±0.5 kcal/mol)

| isomer | ΔH relative to the lowest isomer listed (kcal/mol) |
| --- | --- |
| C#CN1CC[C@H](F)CC1=O | 0.0 |
| C#CC[C@H]1NC(=O)[C@@H]1CF | 9.5 |